**Computed reaction enthalpies from bond strengths (isolated molecules, 298.15 K, bond dissociation enthalpies in kcal/mol, from a machine-learned potential, ±0.5 kcal/mol)**

O=[N+]([O-])C1CCCCC1O + N -> NC1CCCCC1[N+](=O)[O-] + O; broken C-O in O=[N+]([O-])C1CCCCC1O 97.5, N-H in N 107.2; formed C-N in NC1CCCCC1[N+](=O)[O-] 88.0, O-H in O 118.6; ΔH 204.7 - 206.6 = -1.9 kcal/mol

CCCNC(=O)CCN + CCl -> CCCNC + NCCC(=O)Cl; broken N-C in CCCNC(=O)CCN 97.9, C-Cl in CCl 83.6; formed N-C in CCCNC 81.0, C-Cl in NCCC(=O)Cl 84.8; ΔH 181.5 - 165.8 = 15.7 kcal/mol